Reaction energies, computed (gas phase, 298.15 K, ±0.4 to 1.2 kcal/mol):

reaction	type	ΔH (kcal/mol)	Gibbs energy of reaction (kcal/mol)
CC(=O)C1CC1NN + [H][H] ⇌ CC(O)C1CC1NN	hydrogenation of the C=O bond	-11.9	-2.4
O=C(COO)NCCc1ccccc1 + C ⇌ CCc1ccccc1 + CNC(=O)COO	exchange of groups with methane	6.0	1.5
N#Cc1ccc(CO)cc1 + ClCl ⇌ N#Cc1ccc(C(O)Cl)cc1 + Cl	chlorination of a saturated carbon	-32.7	-31.8
CP(C)OB(OC(=O)O)c1nnc(C(=O)O)n1[Si](C)(C)CNO + CN ⇌ CNC(=O)OB(OP(C)C)c1nnc(C(=O)O)n1[Si](C)(C)CNO + O	condensation of the acid with methylamine	-4.1	-4.0
CN(C)NC(=O)Nc1ccc(Cl)cc1 + O ⇌ CN(C)N + O=C(O)Nc1ccc(Cl)cc1	hydrolysis of the C(=O)-N bond	6.3	4.6
CN(C)C(CN)(CO)C(C)(C)c1oc(C#N)nc1F + C ⇌ CCO + CN(C)C(CN)C(C)(C)c1oc(C#N)nc1F	exchange of groups with methane	0.1	-4.4
C#Cc1c(C(=O)O)cccc1C(F)(F)F + C ⇌ C#Cc1c(C)cccc1C(F)(F)F + O=CO	exchange of groups with methane	3.1	0.7
CC1(NO)CC1 + [H][H] ⇌ CCC(C)NO	opening of the three-membered ring with hydrogen	-34.7	-27.1
C#Cc1csc(C(C)=O)n1 + CN ⇌ C#Cc1csc(C(C)=NC)n1 + O	imine formation with methylamine	-2.9	-1.8
CC(=O)NNC(=O)NC1CO1 + C ⇌ CC + O=CNNC(=O)NC1CO1	exchange of groups with methane	9.6	9.0
CSc1nc2ccc(N)cc2[nH]1 + ClCl ⇌ CSc1nc2ccc(N)c(Cl)c2[nH]1 + Cl	chlorination of the aromatic ring	-30.9	-30.2